Distorted molecules: computed positions (Å) and forces (eV/Å, ±0.009); atoms in the order of the SMILES, hydrogens last

C=C(Oc1ccccc1)C1CC1:

Energy above the relaxed shape: 6.096 eV

24
positions, forces
C -0.880 -1.321 1.417 -6.951 -1.619 -8.145
C -1.171 -0.829 0.099 4.295 0.464 0.341
O -0.218 0.127 -0.629 -0.331 -1.487 1.917
C 1.023 0.566 0.120 -6.097 -3.694 -1.965
C 0.645 1.575 0.901 10.575 1.522 3.462
C 1.817 2.203 1.694 -1.988 -4.302 -3.337
C 3.058 1.559 1.587 -4.437 -1.995 -3.207
C 3.208 0.453 0.732 -0.363 -4.478 -1.307
C 2.039 -0.334 0.071 3.802 9.211 5.951
C -2.169 -1.201 -0.969 -3.306 -0.145 6.653
C -2.787 0.010 -1.710 1.455 -7.624 0.011
C -2.058 -1.440 -2.320 5.482 5.770 -1.331
H -0.220 -0.952 1.992 4.753 2.577 3.869
H -1.619 -2.062 1.755 0.555 0.424 0.059
H -0.204 1.990 1.002 -6.030 2.482 0.130
H 1.644 3.035 2.254 -0.324 2.115 1.570
H 3.913 1.871 1.940 3.990 2.051 2.255
H 4.222 -0.090 0.595 -1.610 1.351 0.514
H 2.080 -0.995 -0.618 0.618 -4.692 -4.118
H -2.912 -1.877 -0.432 0.626 0.938 -0.695
H -2.271 0.829 -1.685 2.955 4.311 -0.303
H -3.738 -0.050 -1.998 -3.631 0.108 -0.496
H -2.630 -2.054 -2.840 -2.484 -2.566 -1.942
H -1.028 -1.159 -2.717 -1.554 -0.718 0.111

Bond to hydrogen, length, relaxed length, force on H away from its neighbour:
C1–H13 0.950 1.078 6.645
C1–H14 1.100 1.078 -0.640
C5–H15 0.950 1.080 6.484
C6–H16 1.018 1.081 2.648
C7–H17 0.976 1.080 4.966
C8–H18 1.158 1.081 -2.103
C9–H19 0.956 1.080 6.241
C10–H20 1.139 1.080 -1.293
C11–H21 0.968 1.079 5.213
C11–H22 0.995 1.079 3.606
C12–H23 0.987 1.079 4.058
C12–H24 1.139 1.078 -1.621

C=CCN(C)C=C:

Energy above the relaxed shape: 6.733 eV

18
positions, forces
C 1.429 1.992 1.723 -10.147 -0.642 -8.784
C 0.440 0.863 1.423 3.990 0.623 2.248
C -0.704 0.828 0.432 1.867 3.903 -0.758
N -0.579 0.030 -0.763 -11.745 -5.274 9.314
C 0.484 0.057 -1.368 7.424 -3.805 -9.246
C -1.051 -1.450 -0.159 -2.378 9.498 -0.424
C -0.665 -2.472 -0.743 -5.042 -5.438 3.587
H 1.268 3.053 1.044 0.821 -3.259 2.478
H 2.029 1.733 2.400 5.187 -1.025 5.178
H 0.606 -0.233 1.995 -0.190 3.152 -1.266
H -1.628 0.789 0.994 -0.355 -0.478 -0.460
H -0.631 1.813 -0.072 -0.509 0.437 0.871
H 0.690 1.007 -1.681 1.148 2.597 -1.114
H 1.330 -0.450 -1.023 1.832 -0.519 1.270
H 0.348 -0.694 -2.468 0.278 2.226 2.365
H -1.997 -1.084 0.321 1.139 -1.646 0.079
H -1.113 -3.437 -0.498 -0.406 0.206 0.248
H 0.039 -2.656 -1.310 7.084 -0.557 -5.585

Bond to hydrogen, length, relaxed length, force on H away from its neighbour:
C1–H8 1.270 1.082 -4.152
C1–H9 0.941 1.080 7.315
C2–H10 1.247 1.084 -3.375
C3–H11 1.082 1.091 0.081
C3–H12 1.109 1.091 -0.041
C5–H13 1.021 1.089 2.989
C5–H14 1.045 1.097 2.154
C5–H15 1.339 1.088 -3.220
C6–H16 1.122 1.084 -1.463
C7–H17 1.092 1.078 0.040
C7–H18 0.922 1.078 8.950

Cc1ccc(N[C@@H](C(=O)O)[S@](C)=O)cc1:

Energy above the relaxed shape: 0.288 eV

28
positions, forces
C 1.713 -1.404 -4.189 -1.284 -0.732 -0.756
C 1.072 -0.859 -2.955 -0.209 0.568 -0.608
C 1.488 -1.274 -1.722 0.260 -0.129 1.254
C 0.918 -0.772 -0.539 -0.562 0.461 -0.841
C -0.099 0.184 -0.639 0.709 -0.848 0.779
N -0.752 0.693 0.486 -0.672 1.273 0.614
C -0.091 0.799 1.754 0.754 -1.523 -0.856
C -0.464 2.027 2.504 0.229 -0.025 1.098
O -1.117 2.884 2.009 -0.851 1.155 -0.815
O -0.061 2.099 3.771 0.029 0.125 -0.275
S -0.447 -0.714 2.797 0.364 -0.369 -1.252
C -2.168 -0.415 3.096 0.763 0.814 0.371
O 0.328 -0.482 4.039 0.213 0.124 0.804
C -0.521 0.578 -1.896 -1.856 1.884 0.473
C 0.034 0.104 -3.022 1.103 -1.018 -2.252
H 2.561 -2.034 -3.971 0.267 -0.072 0.106
H 0.968 -2.032 -4.742 0.599 0.358 0.393
H 1.996 -0.633 -4.888 0.250 0.349 -0.107
H 2.295 -1.994 -1.622 -0.127 0.031 -0.132
H 1.223 -1.153 0.409 0.230 -0.162 0.466
H -1.246 1.583 0.324 0.233 -0.671 -0.042
H 1.008 0.747 1.633 -0.302 0.000 0.260
H 0.294 1.228 4.044 0.156 -0.280 0.271
H -2.552 -1.246 3.615 -0.378 -1.021 0.664
H -2.240 0.474 3.709 -0.291 0.266 0.001
H -2.638 -0.341 2.146 -0.446 0.291 -0.797
H -1.332 1.335 -1.983 0.629 -0.603 0.201
H -0.294 0.451 -4.029 0.192 -0.247 0.977

Bond to hydrogen, length, relaxed length, force on H away from its neighbour:
C1–H16 1.079 1.088 0.273
C1–H17 1.120 1.091 -0.793
C1–H18 1.078 1.090 0.384
C3–H19 1.086 1.082 -0.127
C4–H20 1.066 1.081 0.538
N6–H21 1.031 1.011 -0.684
C7–H22 1.107 1.096 -0.328
O10–H23 0.979 0.991 0.381
C12–H24 1.052 1.087 1.272
C12–H25 1.082 1.088 0.238
C12–H26 1.062 1.089 0.930
C14–H27 1.113 1.082 -0.884
C15–H28 1.114 1.083 -1.016

OCCCC[C@@H](Cl)CO:

Energy above the relaxed shape: 10.049 eV

22
positions, forces
O -2.612 2.570 -0.249 -1.051 -3.807 6.590
C -3.015 1.011 -0.022 -9.904 10.064 7.433
C -2.084 0.192 -0.262 9.811 -10.056 -5.011
C -0.632 0.274 0.386 -1.027 4.370 -4.464
C 0.469 -0.600 -0.169 0.955 10.973 -3.610
C 1.802 -0.551 0.430 -0.212 10.630 -0.915
Cl 1.842 -0.654 2.065 0.102 -1.209 3.895
C 2.899 -0.999 -0.233 0.801 -8.376 -5.135
O 4.198 -0.904 0.012 0.821 0.010 7.658
H -2.627 2.616 -1.120 -0.124 0.550 -6.317
H -4.207 0.800 -0.275 3.433 0.715 0.010
H -3.011 0.821 1.273 -0.777 1.656 -2.967
H -1.743 0.207 -1.370 -0.946 -0.665 1.028
H -2.614 -0.759 0.029 1.001 -0.034 -0.848
H -0.618 0.341 1.385 -0.284 -0.183 3.847
H -0.521 1.420 0.044 0.825 -2.230 0.895
H 0.319 -1.435 0.000 -3.977 -14.583 3.067
H 0.454 -0.648 -1.258 0.540 0.845 -0.133
H 2.155 0.780 0.301 -1.083 -2.501 0.298
H 2.930 -0.969 -1.312 -1.372 0.537 -0.425
H 2.518 -2.396 -0.075 1.020 2.284 -0.543
H 4.110 -1.106 1.147 1.450 1.008 -4.356

Bond to hydrogen, length, relaxed length, force on H away from its neighbour:
O1–H10 0.872 0.959 6.338
C2–H11 1.237 1.092 -3.433
C2–H12 1.309 1.089 -3.178
C3–H13 1.159 1.095 -1.269
C3–H14 1.127 1.093 -0.661
C4–H15 1.001 1.092 3.822
C4–H16 1.201 1.091 -2.306
C5–H17 0.865 1.093 15.365
C5–H18 1.090 1.095 0.088
C6–H19 1.383 1.089 -2.711
C8–H20 1.080 1.089 0.400
C8–H21 1.457 1.094 -2.516
O9–H22 1.156 0.961 -4.563

C=C[C@@H](S)O/C=C/COC:

Energy above the relaxed shape: 1.884 eV

22
positions, forces
C -1.472 0.622 -3.453 -0.252 -0.486 2.830
C -1.018 1.511 -2.481 -0.924 -1.937 -3.987
C -0.768 1.163 -1.092 0.614 0.732 1.115
S -1.776 2.350 -0.084 -0.295 -0.101 0.069
O -1.097 -0.195 -0.853 1.340 0.363 1.192
C -0.539 -0.722 0.334 1.545 7.409 -0.081
C 0.156 0.001 1.302 -3.307 -10.931 -1.373
C 0.586 -0.882 2.463 -0.465 3.407 2.227
O 1.992 -0.837 2.587 0.372 -1.593 -0.716
C 2.599 -1.731 1.602 2.603 2.184 2.969
H -1.809 -0.444 -3.114 0.864 2.129 -0.951
H -1.650 0.958 -4.473 0.082 -0.146 0.315
H -0.827 2.507 -2.858 0.249 0.128 0.567
H 0.319 1.477 -0.814 -1.673 -0.974 -0.265
H -2.922 2.312 -0.822 0.647 -0.156 0.199
H -0.750 -1.674 0.380 -0.933 -4.790 0.445
H 0.324 0.921 1.272 1.501 7.562 -0.082
H 0.168 -1.875 2.453 -0.020 -0.490 -0.335
H 0.191 -0.374 3.466 0.753 -1.079 -1.939
H 2.331 -1.450 0.647 -0.102 1.038 -2.167
H 2.282 -2.712 1.691 -0.690 -2.121 0.785
H 3.729 -1.662 1.841 -1.910 -0.150 -0.819

Bond to hydrogen, length, relaxed length, force on H away from its neighbour:
C1–H11 1.168 1.079 -2.468
C1–H12 1.089 1.080 -0.354
C2–H13 1.082 1.082 -0.036
C3–H14 1.165 1.093 -1.887
S4–H15 1.364 1.337 -0.647
C6–H16 0.976 1.082 4.894
C7–H17 0.936 1.081 7.707
C8–H18 1.077 1.097 0.462
C8–H19 1.192 1.088 -2.342
C10–H20 1.031 1.094 2.317
C10–H21 1.035 1.095 2.290
C10–H22 1.157 1.086 -2.043

C=CCCC(=O)[C@@H](O)CN:

Energy above the relaxed shape: 1.175 eV

23
positions, forces
C -1.175 -2.984 -2.557 -0.002 0.001 0.030
C -1.310 -2.300 -1.421 -0.015 -0.014 -0.018
C -1.207 -0.812 -1.309 0.052 0.030 0.053
C -0.073 -0.402 -0.379 0.373 -0.749 0.188
C 0.028 1.085 -0.189 11.899 -11.040 5.975
O -0.704 1.768 -0.557 -13.086 12.030 -6.555
C 1.246 1.638 0.541 0.822 -0.323 0.432
O 1.082 3.018 0.743 -0.116 -0.023 -0.072
C 1.464 0.958 1.881 0.075 0.097 -0.043
N 0.225 1.022 2.647 -0.026 0.027 -0.027
H -0.988 -2.478 -3.494 0.004 0.008 -0.017
H -1.253 -4.061 -2.579 -0.001 0.007 0.001
H -1.497 -2.842 -0.499 0.000 0.018 -0.008
H -1.058 -0.372 -2.295 -0.003 0.000 -0.041
H -2.138 -0.399 -0.917 -0.033 0.001 -0.005
H 0.888 -0.781 -0.739 -0.028 -0.057 -0.005
H -0.218 -0.831 0.617 0.004 -0.043 -0.041
H 2.119 1.448 -0.098 0.029 0.036 0.029
H 0.299 3.261 0.229 0.049 0.047 0.039
H 2.316 1.450 2.361 -0.007 -0.026 0.047
H 1.731 -0.087 1.720 -0.004 -0.010 -0.011
H 0.350 0.615 3.562 -0.005 -0.010 0.034
H -0.021 1.994 2.785 0.017 -0.006 0.014

Bond to hydrogen, length, relaxed length, force on H away from its neighbour:
C1–H11 1.081 1.081 0.019
C1–H12 1.080 1.080 -0.007
C2–H13 1.086 1.086 -0.016
C3–H14 1.090 1.090 0.037
C3–H15 1.091 1.091 0.027
C4–H16 1.094 1.094 -0.003
C4–H17 1.094 1.094 -0.021
C7–H18 1.098 1.098 0.000
O8–H19 0.968 0.968 -0.049
C9–H20 1.095 1.095 0.003
C9–H21 1.091 1.091 0.010
N10–H22 1.009 1.009 0.034
N10–H23 1.012 1.012 -0.008

ON1CCCO1:

Energy above the relaxed shape: 0.390 eV

13
positions, forces
O 1.305 -0.093 1.294 2.196 0.650 1.134
N 0.382 0.913 0.966 -0.936 -0.742 -2.073
C -0.830 0.086 0.754 0.398 -0.948 2.144
C -0.651 -0.682 -0.534 0.151 -2.156 1.434
C 0.289 0.147 -1.296 1.944 0.201 1.618
O 0.672 1.252 -0.419 -0.226 0.672 0.164
H 2.066 0.439 1.655 -1.093 -0.959 -0.562
H -1.652 0.731 0.688 -1.091 1.090 -0.012
H -0.928 -0.544 1.683 -0.072 0.559 -1.097
H -1.574 -0.819 -1.038 -0.903 -0.014 -0.363
H -0.263 -1.707 -0.311 -0.130 0.905 -0.264
H -0.152 0.534 -2.149 -0.513 1.045 -1.626
H 1.207 -0.373 -1.499 0.276 -0.303 -0.497

Bond to hydrogen, length, relaxed length, force on H away from its neighbour:
O1–H7 0.996 0.959 -1.551
C3–H8 1.047 1.087 1.529
C3–H9 1.127 1.084 -1.211
C4–H10 1.061 1.087 0.960
C4–H11 1.118 1.087 -0.927
C5–H12 1.035 1.086 1.949
C5–H13 1.074 1.087 0.476

C[S@@](=O)c1cccc2ccccc12:

Energy above the relaxed shape: 4.200 eV

23
positions, forces
C -0.444 -3.080 -0.145 -0.193 -0.249 -7.962
S 0.944 -2.248 -1.118 -2.291 0.749 -3.601
O 0.775 -2.607 -2.662 0.362 0.256 3.709
C 0.134 -0.490 -1.108 5.171 -3.901 6.070
C -0.275 -0.011 -2.208 -2.024 -1.494 -4.637
C -0.860 1.224 -2.084 -2.676 2.843 -3.052
C -0.824 2.007 -1.015 1.891 -0.277 3.241
C -0.110 1.614 0.272 -0.704 -8.046 -13.147
C -0.130 2.304 1.276 2.440 2.795 12.144
C 0.471 1.799 2.524 2.085 -0.380 0.578
C 1.113 0.498 2.487 -2.192 3.971 0.245
C 0.954 -0.234 1.359 1.330 -2.703 -2.578
C 0.466 0.227 0.113 -2.370 2.628 2.222
H -0.146 -4.065 -0.183 0.375 -2.276 0.126
H -0.504 -2.723 0.728 -0.203 2.781 6.707
H -1.401 -2.927 -0.701 0.923 -0.134 0.316
H -0.414 -0.713 -3.096 0.464 1.171 1.144
H -1.522 1.624 -2.915 1.142 -0.619 0.785
H -1.280 2.947 -1.028 -0.777 1.225 -0.019
H -0.532 3.222 1.302 -1.470 3.121 0.026
H 0.783 2.341 3.549 -1.513 -0.533 -2.743
H 1.646 0.255 3.374 0.283 -0.865 0.251
H 1.407 -1.224 1.337 -0.052 -0.064 0.174

Bond to hydrogen, length, relaxed length, force on H away from its neighbour:
C1–H14 1.030 1.087 2.281
C1–H15 0.945 1.087 7.259
C1–H16 1.117 1.088 -0.966
C5–H17 1.140 1.083 -1.668
C6–H18 1.135 1.081 -1.459
C7–H19 1.045 1.082 1.441
C9–H20 1.002 1.082 3.448
C10–H21 1.201 1.081 -2.975
C11–H22 1.063 1.080 0.549
C12–H23 1.089 1.082 0.033